## Proton affinities, computed (gas phase, 298.15 K, ±2 kJ/mol)

### C#CCCC(=O)C=CO

| ion formed | atom | proton affinity (kJ/mol) |
| --- | --- | --- |
| C#CCCC(=[OH+])C=CO | O | 863 |

### C=C(C)C(O)=CC(C)=O

| ion formed | atom | proton affinity (kJ/mol) |
| --- | --- | --- |
| C=C(C)C(O)=CC(C)=[OH+] | O | 875 |

### C=C(C)CC(=O)C=CO

| ion formed | atom | proton affinity (kJ/mol) |
| --- | --- | --- |
| C=C(C)CC(=[OH+])C=CO | O | 867 |

### C=CCC(=O)C=CO

| ion formed | atom | proton affinity (kJ/mol) |
| --- | --- | --- |
| C=CCC(=[OH+])C=CO | O | 849 |

### CC#CCC(=O)C=CO

| ion formed | atom | proton affinity (kJ/mol) |
| --- | --- | --- |
| CC#CCC(=[OH+])C=CO | O | 868 |

### CC(=O)C=C(N)O

| ion formed | atom | proton affinity (kJ/mol) |
| --- | --- | --- |
| CC(=[OH+])C=C(N)O | O | 913 |
| CC(=O)C=C([NH3+])O | N | 830 |

### CC(=O)C=C(O)B(O)O

| ion formed | atom | proton affinity (kJ/mol) |
| --- | --- | --- |
| CC(=[OH+])C=C(O)B(O)O | O | 873 |

### CC(=O)C=C(O)C#N

| ion formed | atom | proton affinity (kJ/mol) |
| --- | --- | --- |
| CC(=O)C=C(O)C#[NH+] | N | 760 |

### CC(=O)C=C(O)C1CC1

| ion formed | atom | proton affinity (kJ/mol) |
| --- | --- | --- |
| CC(=[OH+])C=C(O)C1CC1 | O | 885 |

### CC(=O)C=C(O)CC#N

| ion formed | atom | proton affinity (kJ/mol) |
| --- | --- | --- |
| CC(=[OH+])C=C(O)CC#N | O | 828 |
| CC(=O)C=C(O)CC#[NH+] | N | 783 |